Isomers, calculated (gas phase, 298.15 K)

C17H25N3OS3 (±0.04 eV)

{"isomer": "C#C[C@H]1CC[C@H](C[C@H]2CC[C@H](Cc3nnns3)SCOC2)CCS1", "delta_h_relative_to_the_lowest_isomer_listed_ev": 1.857}
{"isomer": "OCC[C@H]1[C@H]2CSCC[C@]23C[C@@H](CSc2nccnn2)CC[C@]13S", "delta_h_relative_to_the_lowest_isomer_listed_ev": 0.000}

C8H8ClNO2 (±0.02 eV)

{"isomer": "CCc1cc([N+](=O)[O-])ccc1Cl", "delta_h_relative_to_the_lowest_isomer_listed_ev": 3.191}
{"isomer": "CC(=O)Nc1c(O)cccc1Cl", "delta_h_relative_to_the_lowest_isomer_listed_ev": 0.000}

C3H7ClOSi (±0.007 eV)

{"isomer": "[SiH3]CO/C=C\\Cl", "delta_h_relative_to_the_lowest_isomer_listed_ev": 0.023}
{"isomer": "[SiH3]CO/C=C/Cl", "delta_h_relative_to_the_lowest_isomer_listed_ev": 0.000}

C11H14BN5O3S (±0.013 eV)

{"isomer": "N#C[C@H]1CSCN(/C=N\\[C@H]2Cc3nocc3N2)[C@@H]1B(O)O", "delta_h_relative_to_the_lowest_isomer_listed_ev": 0.683}
{"isomer": "N#C[C@H]1CSCN(/C=N\\[C@H]2Cc3nocc3N2)[C@H]1B(O)O", "delta_h_relative_to_the_lowest_isomer_listed_ev": 0.488}
{"isomer": "N#C[C@H]1CSCN(/C=N/[C@H]2Cc3nocc3N2)[C@H]1B(O)O", "delta_h_relative_to_the_lowest_isomer_listed_ev": 0.059}
{"isomer": "N#C[C@H]1CSCN(/C=N/[C@@H]2Cc3nocc3N2)[C@@H]1B(O)O", "delta_h_relative_to_the_lowest_isomer_listed_ev": 0.000}

C13H19F3NOPS2 (±0.013 eV)

{"isomer": "CP(C)c1snc(C(F)(F)F)c1S[C@H]1CCCC[C@H]1CO", "delta_h_relative_to_the_lowest_isomer_listed_ev": 0.100}
{"isomer": "CP(C)c1snc(C(F)(F)F)c1S[C@H]1CCCC[C@@H]1CO", "delta_h_relative_to_the_lowest_isomer_listed_ev": 0.000}

C8H11FN2S (±0.02 eV)

{"isomer": "CC(C)c1cc(SCF)cnn1", "delta_h_relative_to_the_lowest_isomer_listed_ev": 1.594}
{"isomer": "FCSc1nc2c([nH]1)CCCC2", "delta_h_relative_to_the_lowest_isomer_listed_ev": 0.303}
{"isomer": "CC[C@]1(F)CNc2nscc2C1", "delta_h_relative_to_the_lowest_isomer_listed_ev": 0.148}
{"isomer": "CSc1cc(F)nc(C(C)C)n1", "delta_h_relative_to_the_lowest_isomer_listed_ev": 0.000}

C5H8BFO4 (±0.009 eV)

{"isomer": "O=C(/C=C/[C@H](O)B(O)O)CF", "delta_h_relative_to_the_lowest_isomer_listed_ev": 0.186}
{"isomer": "O=C(/C=C\\[C@H](O)B(O)O)CF", "delta_h_relative_to_the_lowest_isomer_listed_ev": 0.000}

C9H8ClF3O2S (±0.011 eV)

{"isomer": "C#C[C@]1(S)[C@H](Cl)CC[C@@]1(C(=O)O)C(F)(F)F", "delta_h_relative_to_the_lowest_isomer_listed_ev": 0.027}
{"isomer": "C#C[C@]1(S)[C@@H](Cl)CC[C@@]1(C(=O)O)C(F)(F)F", "delta_h_relative_to_the_lowest_isomer_listed_ev": 0.019}
{"isomer": "C#C[C@]1(S)[C@@H](Cl)CC[C@]1(C(=O)O)C(F)(F)F", "delta_h_relative_to_the_lowest_isomer_listed_ev": 0.018}
{"isomer": "C#C[C@]1(S)[C@H](Cl)CC[C@]1(C(=O)O)C(F)(F)F", "delta_h_relative_to_the_lowest_isomer_listed_ev": 0.000}